# Conformers, calculated (isolated molecules, atoms numbered as in the SMILES, hydrogens last, ±0.004 eV)

## C=CCCC(=O)/C=C/C(=O)OC

conformer  shape                                                                                    ΔE (eV)
1          C1-C2-C3-C4 -117°; C2-C3-C4-C5 -178°; C3-C4-C5-O6 3°; C4-C5-C7-C8 179°; C7-C8-C9-O10 0°  0.000
2          C1-C2-C3-C4 0°; C2-C3-C4-C5 180°; C3-C4-C5-O6 0°; C4-C5-C7-C8 -180°; C7-C8-C9-O10 0°     0.005
3          C1-C2-C3-C4 116°; C2-C3-C4-C5 179°; C3-C4-C5-O6 -2°; C4-C5-C7-C8 1°; C7-C8-C9-O10 0°     0.007
4          C1-C2-C3-C4 0°; C2-C3-C4-C5 -180°; C3-C4-C5-O6 0°; C4-C5-C7-C8 0°; C7-C8-C9-O10 0°       0.012
5          C1-C2-C3-C4 117°; C2-C3-C4-C5 178°; C3-C4-C5-O6 -2°; C4-C5-C7-C8 1°; C7-C8-C9-O10 -180°  0.020

## CC[C@@H]1C[C@@H](C)[C@@H]1C[C@@H]1C[C@H]2[C@H]3CCSC[C@@]32O1

conformer  shape                                                                                                                  ΔE (eV)
1          C1-C2-C3-C4 -178°; C5-C7-C8-C9 59°; C7-C8-C9-C10 171°                                                                  0.000
2          C1-C2-C3-C4 -67°; C5-C7-C8-C9 76°; C7-C8-C9-C10 177°                                                                   0.003
3          C1-C2-C3-C4 -178°; C5-C7-C8-C9 59°; C7-C8-C9-C10 171°; C11 on C12 equatorial; O18 on C17 axial; C11 on C17 equatorial  0.016
4          C1-C2-C3-C4 -67°; C5-C7-C8-C9 76°; C7-C8-C9-C10 177°; C11 on C12 equatorial; O18 on C17 axial; C11 on C17 equatorial   0.018
5          C1-C2-C3-C4 -68°; C5-C7-C8-C9 80°; C7-C8-C9-C10 -76°; C11 on C12 equatorial; O18 on C17 axial; C11 on C17 equatorial   0.023

## CC[C@@H]1C[C@@H](C)[C@H]1C[C@@H]1C[C@H]2[C@@H]3CCSC[C@@]32O1

conformer  shape                                                   ΔE (eV)
1          C1-C2-C3-C4 175°; C5-C7-C8-C9 175°; C7-C8-C9-C10 -180°  0.000
2          C1-C2-C3-C4 -75°; C5-C7-C8-C9 175°; C7-C8-C9-C10 -179°  0.032
3          C1-C2-C3-C4 -75°; C5-C7-C8-C9 -179°; C7-C8-C9-C10 -75°  0.070
4          C1-C2-C3-C4 -77°; C5-C7-C8-C9 -177°; C7-C8-C9-C10 66°   0.074

## CC(C)/N=C/C=C\c1cccs1

conformer  shape                                                 ΔE (eV)
1          C1-C2-N4-C5 118°; N4-C5-C6-C7 -174°; C6-C7-C8-C9 36°  0.000
2          C1-C2-N4-C5 122°; N4-C5-C6-C7 -172°; C6-C7-C8-C9 35°  0.000
3          C1-C2-N4-C5 119°; N4-C5-C6-C7 172°; C6-C7-C8-C9 -33°  0.001